Heats of reaction (computed, gas phase, 298.15 K, ±0.7 kcal/mol)

reaction,type,ΔH (kcal/mol)
O=C1CC(C2CC2)CCN1Br + [H][H] (hydrogen) = CC(C)C1CCN(Br)C(=O)C1,opening of the three-membered ring with hydrogen,-36.1
O=C1CC(C2CC2)CCN1Br + [H][H] (hydrogen) = CCCC1CCN(Br)C(=O)C1,opening of the three-membered ring with hydrogen,-35.4
O=C1CC(C2CC2)CCN1Br + ClCl (chlorine) = O=C1CC(C2(Cl)CC2)CCN1Br + Cl (hydrogen chloride),chlorination of a saturated carbon,-29.9
O=C1CC(C2CC2)CCN1Br + ClCl (chlorine) = O=C1CC(C2CC2)CC(Cl)N1Br + Cl (hydrogen chloride),chlorination of a saturated carbon,-31.8
O=C1CC(C2CC2)CCN1C1CC1 + [H][H] (hydrogen) = CCCN1CCC(C2CC2)CC1=O,opening of the three-membered ring with hydrogen,-37.8
O=C1CC(C2CC2)CCN1C1CC1 + ClCl (chlorine) = O=C1CC(C2CC2)C(Cl)CN1C1CC1 + Cl (hydrogen chloride),chlorination of a saturated carbon,-30.6
O=C1CC(C2CC2)CCN1C1CC1 + ClCl (chlorine) = O=C1CC(C2(Cl)CC2)CCN1C1CC1 + Cl (hydrogen chloride),chlorination of a saturated carbon,-30.2
O=C1CC(C2CC2)CCN1C1CC1 + [H][H] (hydrogen) = CC(C)C1CCN(C2CC2)C(=O)C1,opening of the three-membered ring with hydrogen,-36.1
O=C1CC(C2CC2)CCN1CO + [H][H] (hydrogen) = CC(C)C1CCN(CO)C(=O)C1,opening of the three-membered ring with hydrogen,-36.1
O=C1CC(C2CC2)CCN1CO + [H][H] (hydrogen) = CCCC1CCN(CO)C(=O)C1,opening of the three-membered ring with hydrogen,-35.1
O=C1CC(C2CC2)CCN1CO + ClCl (chlorine) = O=C1CC(Cl)(C2CC2)CCN1CO + Cl (hydrogen chloride),chlorination of a saturated carbon,-31.9
O=C1CC(C2CC2)CCN1CO = O=CN1CCC(C2CC2)CC1=O + [H][H] (hydrogen),loss of hydrogen from the alcohol,9.8